# Isomers of C7H11N2O2P, computed (gas phase, 298.15 K, from a machine-learned potential, ±0.02 eV)

isomer: relative enthalpy (eV)
CP(C)c1cc(CC(=O)O)n[nH]1: 0.000
CP(C)c1cc(CC(=O)O)[nH]n1: 0.021
COC(=O)c1cc(P(C)C)[nH]n1: 0.495
CC(=O)Oc1cc(P(C)C)n[nH]1: 0.558
CC(=O)Nc1cc(P(C)C)on1: 1.065
CC(=O)Nc1cc(P(C)C)no1: 1.093